Bond lengths and angles, calculated (gas phase, atoms numbered as in the SMILES, hydrogens last)

O=C(C[C@@H]1CO1)/N=C\B(O)O

bond: length (Å)
O1=C2: 1.217
C2-C3: 1.507
C3-C4: 1.510
C4-C5: 1.464
C5-O6: 1.431
C2-N7: 1.395
N7=C8: 1.280
C8-B9: 1.592
B9-O10: 1.351
B9-O11: 1.356
O6-C4: 1.421

angle: value (degrees)
O1-C2-C3: 122.9
O1-C2-N7: 122.7
C3-C2-N7: 114.4
C2-C3-C4: 108.0
C3-C4-C5: 121.0
C3-C4-O6: 116.0
C5-C4-O6: 59.5
C4-C5-O6: 58.8
C5-O6-C4: 61.7
C2-N7-C8: 122.2
N7-C8-B9: 126.9
C8-B9-O10: 123.7
C8-B9-O11: 115.5
O10-B9-O11: 120.8

CC(=O)O/C=C\[C@@H](O)C1CC1

bond: length (Å)
C1-C2: 1.497
C2=O3: 1.199
C2-O4: 1.362
O4-C5: 1.385
C5=C6: 1.328
C6-C7: 1.495
C7-O8: 1.425
C7-C9: 1.505
C9-C10: 1.506
C10-C11: 1.505
C11-C9: 1.497

angle: value (degrees)
C1-C2-O3: 126.2
C1-C2-O4: 110.0
O3-C2-O4: 123.8
C2-O4-C5: 117.1
O4-C5-C6: 119.8
C5-C6-C7: 125.1
C6-C7-O8: 106.5
C6-C7-C9: 111.9
O8-C7-C9: 111.0
C7-C9-C10: 118.2
C7-C9-C11: 118.7
C10-C9-C11: 60.2
C9-C10-C11: 59.6
C10-C11-C9: 60.2

CSCOC(=O)/C=C/C(F)F

bond: length (Å)
C1-S2: 1.804
S2-C3: 1.784
C3-O4: 1.439
O4-C5: 1.343
C5=O6: 1.205
C5-C7: 1.482
C7=C8: 1.330
C8-C9: 1.487
C9-F10: 1.358
C9-F11: 1.358

angle: value (degrees)
C1-S2-C3: 101.4
S2-C3-O4: 114.2
C3-O4-C5: 116.3
O4-C5-O6: 124.8
O4-C5-C7: 110.2
O6-C5-C7: 125.0
C5-C7-C8: 120.3
C7-C8-C9: 121.9
C8-C9-F10: 109.7
C8-C9-F11: 109.8
F10-C9-F11: 106.8